Proton affinities of N#CC1CCCC(C(=O)OO)C1, computed (isolated molecules, 298.15 K, ±2 kJ/mol)

ion formed	atom	proton affinity (kJ/mol)
N#CC1CCCC(C(=[OH+])OO)C1	O	823
[NH+]#CC1CCCC(C(=O)OO)C1	N	804